A relaxed molecule: calculated positions (nm); atoms in the order of the SMILES, hydrogens last

atom,x (nm),y (nm),z (nm)
C1,-0.1862,-0.1995,-0.4487
C2,-0.1712,-0.1128,-0.3477
C3,-0.0760,-0.1306,-0.2403
C4,-0.0607,-0.0432,-0.1386
C5,0.0340,-0.0616,-0.0316
C6,0.0503,0.0252,0.0704
C7,0.1456,0.0029,0.1769
C8,0.1701,0.0832,0.2817
C9,0.1037,0.2155,0.3078
C10,0.0297,0.2146,0.4343
N11,-0.0279,0.2127,0.5345
H12,-0.1259,-0.2891,-0.4546
H13,-0.2586,-0.1827,-0.5270
H14,-0.2329,-0.0237,-0.3440
H15,-0.0143,-0.2198,-0.2430
H16,-0.1225,0.0459,-0.1358
H17,0.0950,-0.1514,-0.0344
H18,-0.0113,0.1143,0.0724
H19,0.2023,-0.0892,0.1706
H20,0.2432,0.0523,0.3552
H21,0.0347,0.2425,0.2282
H22,0.1786,0.2946,0.3138

Bonds of each atom but hydrogen, with their lengths:
C1: C2 0.1340, H12 0.1082, H13 0.1080
C2: C1 0.1340, C3 0.1446, H14 0.1084
C3: C2 0.1446, C4 0.1350, H15 0.1085
C4: C3 0.1350, C5 0.1441, H16 0.1085
C5: C4 0.1441, C6 0.1349, H17 0.1086
C6: C5 0.1349, C7 0.1446, H18 0.1083
C7: C6 0.1446, C8 0.1343, H19 0.1083
C8: C7 0.1343, C9 0.1503, H20 0.1082
C9: C8 0.1503, C10 0.1466, H21 0.1087, H22 0.1091
C10: C9 0.1466, N11 0.1156
N11: C10 0.1156

Double bonds: C1=C2, C3=C4, C5=C6, C7=C8
Triple bond: C10#N11

SMILES: C=C/C=C/C=C/C=C\CC#N